Bond dissociation enthalpy by substituent (computed, gas phase, 298.15 K, ±2 kJ/mol):

substituent	molecule	product	bond dissociation enthalpy (kJ/mol)
vinyl	C=Cc1cnc(F)cn1	C=Cc1cnc(F)[c]n1 + [H]	450.9
amino	Nc1cnc(F)cn1	Nc1cnc(F)[c]n1 + [H]	454.7
acetamido	CC(=O)Nc1cnc(F)cn1	CC(=O)Nc1cnc(F)[c]n1 + [H]	456.2
nitro	O=[N+]([O-])c1cnc(F)cn1	O=[N+]([O-])c1cnc(F)[c]n1 + [H]	460.7
methylthio	CSc1cnc(F)cn1	CSc1cnc(F)[c]n1 + [H]	455.1
aminomethyl	NCc1cnc(F)cn1	NCc1cnc(F)[c]n1 + [H]	451.1
tert-butyl	CC(C)(C)c1cnc(F)cn1	CC(C)(C)c1cnc(F)[c]n1 + [H]	449.4
mercapto	Fc1cnc(S)cn1	Fc1[c]nc(S)cn1 + [H]	455.9
trifluoromethyl	Fc1cnc(C(F)(F)F)cn1	Fc1[c]nc(C(F)(F)F)cn1 + [H]	457.5
benzyl	Fc1cnc(Cc2ccccc2)cn1	Fc1[c]nc(Cc2ccccc2)cn1 + [H]	452.2
fluoro	Fc1cnc(F)cn1	Fc1[c]nc(F)cn1 + [H]	460.0
acetoxy	CC(=O)Oc1cnc(F)cn1	CC(=O)Oc1cnc(F)[c]n1 + [H]	457.7
isopropyl	CC(C)c1cnc(F)cn1	CC(C)c1cnc(F)[c]n1 + [H]	450.7
cyano	N#Cc1cnc(F)cn1	N#Cc1cnc(F)[c]n1 + [H]	457.4
carboxy	O=C(O)c1cnc(F)cn1	O=C(O)c1cnc(F)[c]n1 + [H]	461.1
ethyl	CCc1cnc(F)cn1	CCc1cnc(F)[c]n1 + [H]	451.1
bromo	Fc1cnc(Br)cn1	Fc1[c]nc(Br)cn1 + [H]	457.6
hydroxy	Oc1cnc(F)cn1	Oc1cnc(F)[c]n1 + [H]	459.2
phenyl	Fc1cnc(-c2ccccc2)cn1	Fc1[c]nc(-c2ccccc2)cn1 + [H]	451.4
formyl	O=Cc1cnc(F)cn1	O=Cc1cnc(F)[c]n1 + [H]	456.6
methylsulfonyl	CS(=O)(=O)c1cnc(F)cn1	CS(=O)(=O)c1cnc(F)[c]n1 + [H]	458.6
dimethylamino	CN(C)c1cnc(F)cn1	CN(C)c1cnc(F)[c]n1 + [H]	450.7
methoxycarbonyl	COC(=O)c1cnc(F)cn1	COC(=O)c1cnc(F)[c]n1 + [H]	453.8
ethynyl	C#Cc1cnc(F)cn1	C#Cc1cnc(F)[c]n1 + [H]	453.2
methoxy	COc1cnc(F)cn1	COc1cnc(F)[c]n1 + [H]	456.9
hydroxymethyl	OCc1cnc(F)cn1	OCc1cnc(F)[c]n1 + [H]	455.9
acetyl	CC(=O)c1cnc(F)cn1	CC(=O)c1cnc(F)[c]n1 + [H]	454.9
cyclopropyl	Fc1cnc(C2CC2)cn1	Fc1[c]nc(C2CC2)cn1 + [H]	451.8
carbamoyl	NC(=O)c1cnc(F)cn1	NC(=O)c1cnc(F)[c]n1 + [H]	456.9
H	Fc1cnccn1	Fc1[c]nccn1 + [H]	453.2
chloro	Fc1cnc(Cl)cn1	Fc1[c]nc(Cl)cn1 + [H]	457.6

substituent	molecule	product	bond dissociation enthalpy (kJ/mol)
methoxy	COc1ccc(C(C)(C)C)[nH]1	COC1=CC=C(C(C)(C)C)[N]1 + [H]	326.9
hydroxy	CC(C)(C)c1ccc(O)[nH]1	CC(C)(C)C1=CC=C(O)[N]1 + [H]	323.6
H	CC(C)(C)c1ccc[nH]1	CC(C)(C)C1=CC=C[N]1 + [H]	382.8
cyano	CC(C)(C)c1ccc(C#N)[nH]1	CC(C)(C)C1=CC=C(C#N)[N]1 + [H]	389.1
bromo	CC(C)(C)c1ccc(Br)[nH]1	CC(C)(C)C1=CC=C(Br)[N]1 + [H]	364.6
4-chlorophenyl	CC(C)(C)c1ccc(-c2ccc(Cl)cc2)[nH]1	CC(C)(C)C1=CC=C(c2ccc(Cl)cc2)[N]1 + [H]	356.8
tert-butyl	CC(C)(C)c1ccc(C(C)(C)C)[nH]1	CC(C)(C)C1=CC=C(C(C)(C)C)[N]1 + [H]	369.9
chloro	CC(C)(C)c1ccc(Cl)[nH]1	CC(C)(C)C1=CC=C(Cl)[N]1 + [H]	361.6
amino	CC(C)(C)c1ccc(N)[nH]1	CC(C)(C)C1=CC=C(N)[N]1 + [H]	319.2
cyclopropyl	CC(C)(C)c1ccc(C2CC2)[nH]1	CC(C)(C)C1=CC=C(C2CC2)[N]1 + [H]	356.6
methyl	Cc1ccc(C(C)(C)C)[nH]1	CC1=CC=C(C(C)(C)C)[N]1 + [H]	370.2
ethynyl	C#Cc1ccc(C(C)(C)C)[nH]1	C#CC1=CC=C(C(C)(C)C)[N]1 + [H]	375.4
dimethylamino	CN(C)c1ccc(C(C)(C)C)[nH]1	CN(C)C1=CC=C(C(C)(C)C)[N]1 + [H]	311.0
benzyl	CC(C)(C)c1ccc(Cc2ccccc2)[nH]1	CC(C)(C)C1=CC=C(Cc2ccccc2)[N]1 + [H]	372.8
mercapto	CC(C)(C)c1ccc(S)[nH]1	CC(C)(C)C1=CC=C(S)[N]1 + [H]	352.2
aminomethyl	CC(C)(C)c1ccc(CN)[nH]1	CC(C)(C)C1=CC=C(CN)[N]1 + [H]	378.4

substituent	molecule	product	bond dissociation enthalpy (kJ/mol)
carbamoyl	NC(=O)c1cnc(CO)cn1	NC(=O)c1[c]nc(CO)cn1 + [H]	463.6
acetoxy	CC(=O)Oc1cnc(CO)cn1	CC(=O)Oc1[c]nc(CO)cn1 + [H]	455.3
isopropyl	CC(C)c1cnc(CO)cn1	CC(C)c1[c]nc(CO)cn1 + [H]	451.9
methylsulfonyl	CS(=O)(=O)c1cnc(CO)cn1	CS(=O)(=O)c1[c]nc(CO)cn1 + [H]	463.4
phenyl	OCc1cnc(-c2ccccc2)cn1	OCc1cnc(-c2ccccc2)[c]n1 + [H]	445.3
methylthio	CSc1cnc(CO)cn1	CSc1[c]nc(CO)cn1 + [H]	450.0
chloro	OCc1cnc(Cl)cn1	OCc1cnc(Cl)[c]n1 + [H]	457.8
tert-butyl	CC(C)(C)c1cnc(CO)cn1	CC(C)(C)c1[c]nc(CO)cn1 + [H]	449.1
cyclopropyl	OCc1cnc(C2CC2)cn1	OCc1cnc(C2CC2)[c]n1 + [H]	451.2
methoxy	COc1cnc(CO)cn1	COc1[c]nc(CO)cn1 + [H]	451.4
bromo	OCc1cnc(Br)cn1	OCc1cnc(Br)[c]n1 + [H]	458.1
amino	Nc1cnc(CO)cn1	Nc1[c]nc(CO)cn1 + [H]	444.3
nitro	O=[N+]([O-])c1cnc(CO)cn1	O=[N+]([O-])c1[c]nc(CO)cn1 + [H]	459.9
methoxycarbonyl	COC(=O)c1cnc(CO)cn1	COC(=O)c1[c]nc(CO)cn1 + [H]	460.7
acetamido	CC(=O)Nc1cnc(CO)cn1	CC(=O)Nc1[c]nc(CO)cn1 + [H]	458.3
benzyl	OCc1cnc(Cc2ccccc2)cn1	OCc1cnc(Cc2ccccc2)[c]n1 + [H]	451.5
formyl	O=Cc1cnc(CO)cn1	O=Cc1[c]nc(CO)cn1 + [H]	460.4
dimethylamino	CN(C)c1cnc(CO)cn1	CN(C)c1[c]nc(CO)cn1 + [H]	437.1
fluoro	OCc1cnc(F)cn1	OCc1cnc(F)[c]n1 + [H]	455.9
cyano	N#Cc1cnc(CO)cn1	N#Cc1[c]nc(CO)cn1 + [H]	457.2
vinyl	C=Cc1cnc(CO)cn1	C=Cc1[c]nc(CO)cn1 + [H]	450.2
hydroxy	OCc1cnc(O)cn1	OCc1cnc(O)[c]n1 + [H]	455.7
hydroxymethyl	OCc1cnc(CO)cn1	OCc1[c]nc(CO)cn1 + [H]	450.6
aminomethyl	NCc1cnc(CO)cn1	NCc1[c]nc(CO)cn1 + [H]	453.7
acetyl	CC(=O)c1cnc(CO)cn1	CC(=O)c1[c]nc(CO)cn1 + [H]	460.9
H	OCc1cnccn1	OCc1cnc[c]n1 + [H]	454.6
mercapto	OCc1cnc(S)cn1	OCc1cnc(S)[c]n1 + [H]	453.0
ethynyl	C#Cc1cnc(CO)cn1	C#Cc1[c]nc(CO)cn1 + [H]	457.4
ethyl	CCc1cnc(CO)cn1	CCc1[c]nc(CO)cn1 + [H]	451.9
trifluoromethyl	OCc1cnc(C(F)(F)F)cn1	OCc1cnc(C(F)(F)F)[c]n1 + [H]	458.1
carboxy	O=C(O)c1cnc(CO)cn1	O=C(O)c1[c]nc(CO)cn1 + [H]	462.3